Conformers of NCSC(=O)CN, calculated (gas phase, atoms numbered as in the SMILES, hydrogens last, from a machine-learned potential, ±0.4 kJ/mol)

conformer: shape | relative energy (kJ/mol)
- 1: H8-N1-C2-S3 64°; N1-C2-S3-C4 -70°; C2-S3-C4-O5 2°; S3-C4-C6-N7 -175°; C4-C6-N7-H14 61° | 0.0
- 2: H8-N1-C2-S3 -57°; N1-C2-S3-C4 -71°; C2-S3-C4-O5 4°; S3-C4-C6-N7 -154°; C4-C6-N7-H14 -42° | 4.5
- 3: H8-N1-C2-S3 61°; N1-C2-S3-C4 179°; C2-S3-C4-O5 0°; S3-C4-C6-N7 180°; C4-C6-N7-H14 -58° | 11.3
- 4: H8-N1-C2-S3 78°; N1-C2-S3-C4 -74°; C2-S3-C4-O5 2°; S3-C4-C6-N7 179°; C4-C6-N7-H14 -58° | 11.4
- 5: H8-N1-C2-S3 -64°; N1-C2-S3-C4 69°; C2-S3-C4-O5 3°; S3-C4-C6-N7 56°; C4-C6-N7-H14 -66° | 13.6

15
NCSC(=O)CN conformer 1, 0.0 kJ/mol
N -0.484 0.356 -2.677
C -1.343 -0.383 -1.805
S -1.527 0.247 -0.083
C 0.099 -0.143 0.500
O 0.948 -0.645 -0.199
C 0.329 0.207 1.966
N 1.678 0.012 2.441
H 0.465 0.328 -2.332
H -0.771 1.321 -2.753
H -2.360 -0.398 -2.188
H -0.981 -1.403 -1.715
H -0.362 -0.400 2.554
H 0.026 1.244 2.116
H 2.315 0.595 1.916
H 1.968 -0.940 2.259

15
NCSC(=O)CN conformer 2, 4.5 kJ/mol
N 0.269 -1.283 2.457
C -0.383 -1.851 1.319
S 0.340 -1.462 -0.330
C -0.129 0.237 -0.412
O -0.689 0.816 0.491
C 0.190 0.904 -1.731
N 0.359 2.331 -1.529
H 1.243 -1.549 2.500
H 0.213 -0.275 2.421
H -1.414 -1.514 1.282
H -0.363 -2.937 1.366
H 1.100 0.465 -2.141
H -0.633 0.629 -2.403
H -0.354 2.661 -0.890
H 0.249 2.829 -2.400

15
NCSC(=O)CN conformer 3, 11.3 kJ/mol
N -0.955 -1.435 2.895
C -0.166 -1.122 1.739
S -0.970 0.124 0.644
C 0.286 0.246 -0.602
O 1.310 -0.393 -0.561
C -0.047 1.226 -1.722
N 0.959 1.346 -2.751
H -1.852 -1.825 2.643
H -1.116 -0.621 3.470
H 0.005 -2.012 1.142
H 0.796 -0.715 2.033
H -0.229 2.200 -1.265
H -0.994 0.913 -2.164
H 1.838 1.629 -2.338
H 1.133 0.440 -3.165

15
NCSC(=O)CN conformer 4, 11.4 kJ/mol
N 2.658 0.051 0.194
C 1.836 -1.043 0.663
S 0.478 -1.404 -0.480
C -0.543 -0.009 -0.099
O -0.223 0.843 0.697
C -1.857 0.021 -0.870
N -2.718 1.141 -0.572
H 2.189 0.926 0.385
H 3.539 0.057 0.691
H 1.374 -0.884 1.638
H 2.423 -1.958 0.692
H -1.614 0.014 -1.934
H -2.381 -0.914 -0.669
H -2.932 1.153 0.416
H -2.227 2.007 -0.753